# Electron affinities of radicals, calculated (isolated molecules, 298.15 K, from a machine-learned potential, ±0.5 kcal/mol)

radical	anion	electron affinity (kcal/mol)
CC(C)CSS[CH]C(=O)O	CC(C)CSS[CH-]C(=O)O	56.7
CC(C)CSSCC([O])=O	CC(C)CSSCC(=O)[O-]	88.8